Computed electron affinities of radicals (isolated molecules, 298.15 K, ±0.5 kcal/mol)

radical,anion,electron affinity (kcal/mol)
CC(=O)c1ncccc1C[NH],CC(=O)c1ncccc1C[NH-],28.2
[CH2]C(=O)c1ncccc1C1CC1,[CH2-]C(=O)c1ncccc1C1CC1,46.4
[CH2]C(=O)c1ncccc1Cl,[CH2-]C(=O)c1ncccc1Cl,48.6
[CH2]C(=O)c1ncccc1Cc1ccccc1,[CH2-]C(=O)c1ncccc1Cc1ccccc1,51.0
[CH2]C(=O)c1ncccc1CN,[CH2-]C(=O)c1ncccc1CN,51.7